Isomers of C15H18BN3O4 (calculated, gas phase, 298.15 K, ±1 kcal/mol)

isomer,relative enthalpy (kcal/mol)
C=C[C@H]1[C@H]2OCC[C@@H](/C=N\OC#Cc3c[nH]cn3)[C@H]2[C@@H]1B(O)O,155.6
CCOc1ccc(CC)cc1C(=O)Nc1ccnnc1B(O)O,37.7
Nc1cccc2c(B(O)O)nc(OC(=O)C3CCCCC3)nc12,0.0